Conformers, computed (gas phase, atoms numbered as in the SMILES, hydrogens last, ±0.1 kcal/mol)

CC(C)[C@H]1C=CCC[C@H]1Oc1ccccc1:

conformer	shape	ΔE (kcal/mol)
1	C1-C2-C4-C5 -173°; C8-C9-O10-C11 -76°; C9-O10-C11-C12 -7°	0.00
2	C1-C2-C4-C5 -52°; C8-C9-O10-C11 -72°; C9-O10-C11-C12 169°	1.18
3	C1-C2-C4-C5 -66°; C8-C9-O10-C11 -162°; C9-O10-C11-C12 6°	1.32

CC(C)[C@H]1C=CCC[C@H]1S:

conformer	shape	ΔE (kcal/mol)
1	C1-C2-C4-C5 -174°; C8-C9-S10-H26 75°	0.00
2	C1-C2-C4-C5 62°; C8-C9-S10-H26 -60°	0.99
3	C1-C2-C4-C5 -64°; C8-C9-S10-H26 57°	2.15
4	C1-C2-C4-C5 -180°; C8-C9-S10-H26 77°	2.50
5	C1-C2-C4-C5 -38°; C8-C9-S10-H26 -59°	3.26

CC(C)[C@H]1C=CCC[C@@H]1S:

conformer	shape	ΔE (kcal/mol)
1	C1-C2-C4-C5 70°; C8-C9-S10-H26 -58°	0.00
2	C1-C2-C4-C5 180°; C8-C9-S10-H26 -73°	0.42
3	C1-C2-C4-C5 177°; C8-C9-S10-H26 66°	1.47
4	C1-C2-C4-C5 59°; C8-C9-S10-H26 -76°	1.49
5	C1-C2-C4-C5 159°; C8-C9-S10-H26 45°	1.93

CC(C)[C@H]1C=CCC[C@H]1S(C)(=O)=O:

conformer	shape	ΔE (kcal/mol)
1	C1-C2-C4-C5 -63°; C8-C9-S10-C11 -71°	0.00
2	C1-C2-C4-C5 -62°; C8-C9-S10-C11 -179°	0.56
3	C1-C2-C4-C5 172°; C8-C9-S10-C11 86°	1.44
4	C1-C2-C4-C5 157°; C8-C9-S10-C11 -68°	2.58
5	C1-C2-C4-C5 172°; C8-C9-S10-C11 -44°	2.62

CC(C)[C@H]1C=CCC[C@@H]1S(C)(=O)=O:

conformer	shape	ΔE (kcal/mol)
1	C1-C2-C4-C5 164°; C8-C9-S10-C11 -80°	0.00
2	C1-C2-C4-C5 163°; C8-C9-S10-C11 163°	0.20
3	C1-C2-C4-C5 72°; C8-C9-S10-C11 59°	0.30
4	C1-C2-C4-C5 41°; C8-C9-S10-C11 160°	0.63
5	C1-C2-C4-C5 -59°; C8-C9-S10-C11 144°	0.87

CC(C)[C@H]1C=CCC[C@H]1[S@@](C)=O:

conformer	shape	ΔE (kcal/mol)
1	C1-C2-C4-C5 60°; C8-C9-S10-C11 -167°	0.00
2	C1-C2-C4-C5 -62°; C8-C9-S10-C11 -75°	0.53
3	C1-C2-C4-C5 170°; C8-C9-S10-C11 -139°	1.71
4	C1-C2-C4-C5 -76°; C8-C9-S10-C11 -162°	1.99
5	C1-C2-C4-C5 143°; C8-C9-S10-C11 -74°	2.29